**Calculated conformers (isolated molecules, atoms numbered as in the SMILES, hydrogens last, ±0.4 kJ/mol)**

O[C@H](/C=C\Cl)[C@H]1CO1:

conformer: shape | energy above the lowest (kJ/mol)
1: H9-O1-C2-C3 175°; O1-C2-C3-C4 153°; O1-C2-C6-C7 -134° | 0.0
2: H9-O1-C2-C3 79°; O1-C2-C3-C4 140°; O1-C2-C6-C7 -30°; hydrogen bond O1-H···O8 2.20 Å | 0.0
3: H9-O1-C2-C3 -49°; O1-C2-C3-C4 120°; O1-C2-C6-C7 -10° | 7.4
4: H9-O1-C2-C3 -65°; O1-C2-C3-C4 132°; O1-C2-C6-C7 -155° | 8.2
5: H9-O1-C2-C3 69°; O1-C2-C3-C4 -41°; O1-C2-C6-C7 -29° | 11.5

O[C@H](/C=C\Cl)Cc1ccccc1:

1: H13-O1-C2-C3 177°; O1-C2-C3-C4 155°; O1-C2-C6-C7 -62°; C2-C6-C7-C8 96° | 0.0
2: H13-O1-C2-C3 73°; O1-C2-C3-C4 150°; O1-C2-C6-C7 61°; C2-C6-C7-C8 -88° | 3.9
3: H13-O1-C2-C3 -60°; O1-C2-C3-C4 130°; O1-C2-C6-C7 -176°; C2-C6-C7-C8 -99° | 4.3
4: H13-O1-C2-C3 -56°; O1-C2-C3-C4 130°; O1-C2-C6-C7 70°; C2-C6-C7-C8 100° | 5.7